Geometry (calculated, isolated molecules, Å, at the energy minimum)

18
C8H4F3NO2
C 0.3757 -0.3234 0.4619
H -0.0982 -1.1187 2.4011
F -2.5275 2.2925 -2.3790
C -2.5324 1.6633 -1.2147
O -0.2068 2.2161 -1.0990
H 3.1612 -1.2079 -1.2256
F -3.2691 2.3616 -0.3601
H 1.9761 -2.5038 2.4839
H 1.1790 0.2498 -1.4649
C -0.8825 0.4625 0.4103
C -1.0827 1.5018 -0.6964
C 0.6104 -1.1125 1.5864
O -1.7645 0.3646 1.2334
C 2.4228 -1.1629 -0.4365
C 1.3042 -0.3462 -0.5745
F -3.0894 0.4652 -1.3855
C 1.7623 -1.8828 1.6244
N 2.6616 -1.9192 0.6348
SMILES: O=C(C(=O)C(F)(F)F)c1ccncc1

28
C9H17NS
H -1.1401 -1.7380 0.2634
H -0.8273 -2.7217 -1.7042
H -2.8376 -0.1436 1.1177
H 0.7836 1.2297 1.9162
H -2.4453 0.2294 -0.5556
C -0.0748 -2.2451 -2.3285
C 2.1454 -0.1101 1.1898
H -1.3163 1.6449 1.9001
N 1.4303 1.1801 1.1414
H 2.3080 -0.9431 -0.8180
C 0.3070 -0.2743 -0.3801
C 0.6699 1.2042 -0.1104
H 0.9080 -2.6525 -2.1030
H 1.3460 1.5284 -0.9075
C -2.0468 0.2222 0.4613
H 1.4572 -2.0087 0.3047
C -0.8498 -0.7181 0.5223
H -0.3098 -2.4470 -3.3710
H -0.1752 3.1315 0.2658
C -1.6377 1.6372 0.8536
H -0.9153 2.2578 -1.0670
C -0.5212 2.1474 -0.0541
H 1.9805 -0.5920 2.1532
H 3.2175 0.0514 1.0855
C 1.6112 -0.9678 0.0200
H -0.4814 -0.7613 1.5536
H -2.4919 2.3126 0.7936
S -0.0942 -0.4534 -2.1427
SMILES: CS[C@]12CCCC[C@H]1NCC2

28
C9H17NS
N -1.5599 1.0769 1.4129
H 3.0314 0.2782 1.0078
H 1.6028 -1.5261 -0.5704
S 1.1495 1.4027 -0.0150
H 1.3365 -0.2830 2.2736
H 3.4825 1.6847 0.0355
C 0.1032 -0.8991 -2.0102
C -1.3686 -0.4812 -2.0771
H 0.0266 -1.4433 2.0658
C 0.3316 -0.4112 1.8753
H -1.2554 2.0103 1.1627
H -1.6146 -0.1699 -3.0928
C 0.2226 -0.1342 0.3775
H -1.2142 1.5619 -1.3669
H 0.7253 -0.0793 -2.3746
H -1.9952 -1.3503 -1.8543
C -0.6884 0.5787 2.5036
C 2.8447 0.8048 0.0738
H -1.7837 -0.7600 0.5036
H 3.0850 0.1597 -0.7684
C 0.5440 -1.2634 -0.5905
H 0.2714 -1.7495 -2.6730
C -1.2784 0.1923 0.2900
H -1.2950 0.0725 3.2535
H -0.0035 -2.1496 -0.2512
H -0.1884 1.4156 2.9860
C -1.7194 0.6347 -1.0861
H -2.7926 0.8272 -1.0911
SMILES: CS[C@]12CCCC[C@@H]1NCC2

21
C9H10N2
H 1.8522 1.1521 1.0131
C 0.3704 2.5608 0.1919
C 1.1636 1.9363 1.2878
H 2.3394 -2.0961 -2.9710
H 0.5347 2.1895 -0.8079
N -1.2824 -2.2285 -0.3346
H 2.0708 -0.6129 -1.8871
C -0.6688 0.2580 0.6449
C 0.6426 -2.1484 -1.7315
H -2.4532 0.0427 1.8499
C -0.3021 1.5974 1.1418
C -1.8056 -0.4044 1.1106
H 1.4433 2.5451 2.1333
N 0.1239 -0.3032 -0.2684
C -0.2156 -1.5166 -0.7185
C -2.0649 -1.6551 0.5825
C 1.7480 -1.5868 -2.2251
H 0.3097 -3.1226 -2.0609
H -0.9789 2.0164 1.8720
H 0.1019 3.6020 0.2785
H -2.9289 -2.2257 0.8987
SMILES: C=Cc1nccc(C2CC2)n1

19
C7H7NO4
O 1.0999 1.1787 -0.7498
H -0.0835 -3.5092 -1.7428
C -0.0532 -1.7155 -1.2933
O -0.2273 -1.3544 -2.4265
C -0.0370 0.4963 -0.4431
N 0.1028 -0.8725 -0.2161
H 1.5232 3.1622 -1.1430
C 0.4372 -0.4451 2.2343
O 0.0281 -3.0119 -0.9256
H -1.1424 3.5577 -0.7027
O -0.8388 -1.0766 2.0123
H 0.6043 -2.3680 1.1611
C -0.5927 2.6350 -0.6596
H -2.1080 1.0399 -0.1316
H 0.4507 0.6201 2.0447
C -1.1002 1.3297 -0.3669
C 0.7354 2.4803 -0.8834
H 0.9726 -0.7882 3.1095
C 0.2289 -1.3584 1.1224
SMILES: O=C(O)N(c1ccco1)[C@H]1CO1

44
C15H22N2O4S
H -2.5997 1.4219 -1.0360
H -1.6196 -2.1553 0.1813
C 1.8132 1.2117 2.7315
C 1.5113 -0.9614 -4.6161
H 0.6623 -1.3226 1.2418
C -0.2602 0.2400 -1.5972
C 0.8632 -0.1286 -2.5429
H -0.3496 1.3231 -1.7249
H -1.5848 -3.6185 -0.7965
N -0.1774 2.4158 0.1002
C 0.5966 0.7040 4.7477
C -2.6952 0.3363 -1.0316
C 0.8714 -1.1126 0.1953
H 1.0185 -1.3335 -5.5066
H 1.9512 -0.9722 0.0851
N 0.1075 0.0779 -0.1902
H 2.1471 -1.7257 -4.1768
H -1.4275 0.5547 2.0469
O 1.9669 1.5762 0.0651
H -1.3573 -2.2384 -2.8649
C -0.5666 0.5330 4.0010
H -2.5769 -0.0060 -0.0040
C 1.7840 1.0431 4.1144
O 0.4544 -0.6288 -3.7059
H 2.1093 1.1837 -0.8125
H 0.3449 3.2456 0.3505
C -1.8328 -1.8294 -1.9735
H -1.0299 2.4141 0.6473
C 0.6538 1.2721 0.4655
H -1.4819 0.2626 4.5074
C 0.6613 1.0477 1.9747
H 2.6891 1.1718 4.6953
H 2.1075 -0.0815 -4.8413
H -3.7013 0.0800 -1.3630
C -1.6601 -0.3091 -1.9488
H -1.8573 0.0402 -2.9652
H 2.7373 1.4666 2.2358
S 0.5282 -2.5781 -0.7779
C -0.5259 0.7069 2.6273
C -1.2802 -2.5732 -0.7668
H 1.3710 0.6631 6.4877
H -2.9035 -2.0378 -2.0578
O 2.0313 0.0991 -2.2981
O 0.5063 0.5214 6.0968
SMILES: COC(=O)[C@H]1[C@H](C)CCSCN1[C@](N)(O)c1ccc(O)cc1